Enthalpies of isomers, calculated (isolated molecules, 298.15 K)

**C10H15NO3 (±1 kJ/mol)**

isomer,enthalpy above the lowest of these (kJ/mol)
O=C[C@H]1CCN[C@H]2[C@H]1CC[C@H]2C(=O)O,9.0
O=C[C@H]1CCN[C@H]2[C@@H]1CC[C@H]2C(=O)O,5.4
O=C[C@H]1CCN[C@H]2[C@@H]1CC[C@@H]2C(=O)O,1.3
O=C[C@H]1CCN[C@@H]2[C@H]1CC[C@H]2C(=O)O,0.0

**C18H28N2O2S2 (±4 kJ/mol)**

isomer,enthalpy above the lowest of these (kJ/mol)
O=S(=O)(N[C@H]1CCC[C@H]2CSCCCC[C@H]2CC1)c1cccnc1,105.9
CN[C@H]1CCS[C@H]1OC(=O)c1nc2c(s1)CCC[C@@H](C(C)(C)C)C2,0.0